**Bonds broken and formed (calculated, isolated molecules, 298.15 K, bond dissociation enthalpies in kJ/mol, ±1.9 kJ/mol)**

O=C=CCCF + chloromethane (CCl) → CC=C=O + FCCCl: ΔH 0.0 kJ/mol
  broken: C-C in O=C=CCCF 388.3, C-Cl in chloromethane (CCl) 349.7
  formed: C-C in CC=C=O 385.8, C-Cl in FCCCl 352.2

O=C=CCS + hydrogen peroxide (OO) → O=C=CO + OCS: ΔH -170.6 kJ/mol
  broken: C-C in O=C=CCS 357.0, O-O in hydrogen peroxide (OO) 209.5
  formed: C-O in O=C=CO 364.4, C-O in OCS 372.7

C#CCC(=N)Br + chlorine (ClCl) → N=C(Br)CCl + chloroacetylene (C#CCl): ΔH -41.2 kJ/mol
  broken: C-C in C#CCC(=N)Br 480.5, Cl-Cl in chlorine (ClCl) 242.0
  formed: C-Cl in N=C(Br)CCl 305.1, C-Cl in chloroacetylene (C#CCl) 458.6

C#CCC(=N)CCC + methane (C) → CCCC(=N)CC + acetylene (C#C): ΔH 27.8 kJ/mol
  broken: C-C in C#CCC(=N)CCC 484.1, C-H in methane (C) 438.0
  formed: C-C in CCCC(=N)CC 337.1, C-H in acetylene (C#C) 557.2